**Reaction enthalpies from bond strengths, computed (isolated molecules, 298.15 K, bond dissociation enthalpies in kJ/mol, ±2 kJ/mol)**

CC(C)C(Br)CC(C)(C)C + methane (C) → ethane (CC) + CCC(Br)CC(C)(C)C
Broken: C-C in CC(C)C(Br)CC(C)(C)C 350.1, C-H in methane (C) 438.0
Formed: C-C in ethane (CC) 376.5, C-H in CCC(Br)CC(C)(C)C 394.1
ΔH = 788.1 - 770.6 = 17.5 kJ/mol